## Deprotonation enthalpies of Cc1cc2ccc(CN)cc2o1 (computed, isolated molecules, 298.15 K, machine-learned potential, ±2 kJ/mol)

ion formed: atom | deprotonation enthalpy (kJ/mol)
Cc1cc2ccc(C[NH-])cc2o1: N | 1635.1